## Conformers, calculated (isolated molecules, atoms numbered as in the SMILES, hydrogens last, ±0.1 kcal/mol)

### CS[C@@H]1CC[C@@H](C(=O)O)[C@H]([C@@H](CO)NC(=O)n2cc(C#N)nn2)C1

| conformer | shape | energy above the lowest (kcal/mol) |
| --- | --- | --- |
| 1 | C1-S2-C3-C4 -170°; C5-C6-C7-O8 44°; C6-C7-O9-H34 -7°; C6-C10-C11-C12 157°; C10-C11-C12-O13 73°; S2 on C3 equatorial; C7 on C6 equatorial; C11 on C10 equatorial; hydrogen bond O9-H···O16 1.83 Å | 0.00 |
| 2 | C1-S2-C3-C4 -73°; C5-C6-C7-O8 107°; C6-C7-O9-H34 178°; C6-C10-C11-C12 59°; C10-C11-C12-O13 66°; hydrogen bond O13-H···O8 1.98 Å | 0.48 |
| 3 | C1-S2-C3-C4 -69°; C5-C6-C7-O8 -135°; C6-C7-O9-H34 175°; C6-C10-C11-C12 -47°; C10-C11-C12-O13 -57°; S2 on C3 equatorial; C7 on C6 equatorial; C11 on C10 equatorial | 1.18 |
| 4 | C1-S2-C3-C4 -68°; C5-C6-C7-O8 -99°; C6-C7-O9-H34 -176°; C6-C10-C11-C12 55°; C10-C11-C12-O13 171°; S2 on C3 equatorial; C7 on C6 equatorial; C11 on C10 equatorial | 3.14 |
| 5 | C1-S2-C3-C4 -72°; C5-C6-C7-O8 119°; C6-C7-O9-H34 -179°; C6-C10-C11-C12 161°; C10-C11-C12-O13 73° | 3.69 |

### CS[C@@H]1CC[C@@H](C(=O)O)[C@H]([C@H](CO)NC(=O)n2cc(C#N)nn2)C1

| conformer | shape | energy above the lowest (kcal/mol) |
| --- | --- | --- |
| 1 | C1-S2-C3-C4 -168°; C5-C6-C7-O8 77°; C6-C7-O9-H34 176°; C6-C10-C11-C12 161°; C10-C11-C12-O13 -67°; S2 on C3 equatorial; C7 on C6 equatorial; C11 on C10 equatorial | 0.00 |
| 2 | C1-S2-C3-C4 62°; C5-C6-C7-O8 -113°; C6-C7-O9-H34 177°; C6-C10-C11-C12 -172°; C10-C11-C12-O13 -54°; S2 on C3 equatorial; C7 on C6 equatorial; C11 on C10 equatorial | 0.66 |
| 3 | C1-S2-C3-C4 70°; C5-C6-C7-O8 81°; C6-C7-O9-H34 177°; C6-C10-C11-C12 -178°; C10-C11-C12-O13 88°; S2 on C3 equatorial; C7 on C6 equatorial; C11 on C10 equatorial; hydrogen bond N14-H···O8 2.19 Å | 2.98 |
| 4 | C1-S2-C3-C4 66°; C5-C6-C7-O8 86°; C6-C7-O9-H34 177°; C6-C10-C11-C12 -63°; C10-C11-C12-O13 -175°; S2 on C3 equatorial; C7 on C6 equatorial; C11 on C10 equatorial; hydrogen bond O13-H···O16 2.25 Å | 2.99 |
| 5 | C1-S2-C3-C4 -73°; C5-C6-C7-O8 -100°; C6-C7-O9-H34 -179°; C6-C10-C11-C12 175°; C10-C11-C12-O13 -59° | 3.66 |

### CS[C@@H]1CC[C@@H](C(=O)Oc2ccnc3cc(O)ncc23)C1

| conformer | shape | energy above the lowest (kcal/mol) |
| --- | --- | --- |
| 1 | C1-S2-C3-C4 -176°; C5-C6-C7-O8 18°; C6-C7-O9-C10 -173°; C7-O9-C10-C11 43°; C15-C16-O17-H34 -180° | 0.00 |
| 2 | C1-S2-C3-C4 -69°; C5-C6-C7-O8 15°; C6-C7-O9-C10 -175°; C7-O9-C10-C11 39°; C15-C16-O17-H34 180° | 0.14 |
| 3 | C1-S2-C3-C4 -68°; C5-C6-C7-O8 97°; C6-C7-O9-C10 179°; C7-O9-C10-C11 105°; C15-C16-O17-H34 -180° | 0.22 |
| 4 | C1-S2-C3-C4 -67°; C5-C6-C7-O8 84°; C6-C7-O9-C10 175°; C7-O9-C10-C11 -71°; C15-C16-O17-H34 180° | 0.36 |
| 5 | C1-S2-C3-C4 -180°; C5-C6-C7-O8 101°; C6-C7-O9-C10 178°; C7-O9-C10-C11 47°; C15-C16-O17-H34 -180° | 0.38 |

### CS[C@@H]1CC[C@@H]([C@@H](CCOc2ccc(O)cc2)C(=O)O)C1

| conformer | shape | energy above the lowest (kcal/mol) |
| --- | --- | --- |
| 1 | C1-S2-C3-C4 65°; C5-C6-C7-C8 180°; C6-C7-C8-C9 -179°; C7-C8-C9-O10 60°; C8-C9-O10-C11 -177° | 0.00 |
| 2 | C1-S2-C3-C4 -70°; C5-C6-C7-C8 -63°; C6-C7-C8-C9 -174°; C7-C8-C9-O10 62°; C8-C9-O10-C11 -176° | 0.16 |
| 3 | C1-S2-C3-C4 -64°; C5-C6-C7-C8 -176°; C6-C7-C8-C9 -165°; C7-C8-C9-O10 -60°; C8-C9-O10-C11 173° | 0.25 |
| 4 | C1-S2-C3-C4 -68°; C5-C6-C7-C8 -180°; C6-C7-C8-C9 -176°; C7-C8-C9-O10 65°; C8-C9-O10-C11 -179° | 0.42 |
| 5 | C1-S2-C3-C4 66°; C5-C6-C7-C8 177°; C6-C7-C8-C9 176°; C7-C8-C9-O10 -75°; C8-C9-O10-C11 167° | 0.75 |

### CS[C@@H]1CC[C@@H]([C@H](CCOc2ccc(O)cc2)C(=O)O)C1

| conformer | shape | energy above the lowest (kcal/mol) |
| --- | --- | --- |
| 1 | C1-S2-C3-C4 174°; C5-C6-C7-C8 -57°; C6-C7-C8-C9 -61°; C7-C8-C9-O10 -178°; C8-C9-O10-C11 178° | 0.00 |
| 2 | C1-S2-C3-C4 -71°; C5-C6-C7-C8 174°; C6-C7-C8-C9 66°; C7-C8-C9-O10 -74°; C8-C9-O10-C11 174° | 0.45 |
| 3 | C1-S2-C3-C4 -70°; C5-C6-C7-C8 -78°; C6-C7-C8-C9 61°; C7-C8-C9-O10 59°; C8-C9-O10-C11 -175° | 0.55 |
| 4 | C1-S2-C3-C4 -176°; C5-C6-C7-C8 -179°; C6-C7-C8-C9 172°; C7-C8-C9-O10 180°; C8-C9-O10-C11 -178° | 0.71 |
| 5 | C1-S2-C3-C4 180°; C5-C6-C7-C8 174°; C6-C7-C8-C9 58°; C7-C8-C9-O10 174°; C8-C9-O10-C11 178° | 1.08 |

### CS[C@@H]1CC[C@H]([C@@H](CCOc2ccc(O)cc2)C(=O)O)C1

| conformer | shape | energy above the lowest (kcal/mol) |
| --- | --- | --- |
| 1 | C1-S2-C3-C4 -66°; C5-C6-C7-C8 62°; C6-C7-C8-C9 179°; C7-C8-C9-O10 60°; C8-C9-O10-C11 -177° | 0.00 |
| 2 | C1-S2-C3-C4 -72°; C5-C6-C7-C8 53°; C6-C7-C8-C9 54°; C7-C8-C9-O10 55°; C8-C9-O10-C11 -164° | 0.12 |
| 3 | C1-S2-C3-C4 -66°; C5-C6-C7-C8 -53°; C6-C7-C8-C9 -171°; C7-C8-C9-O10 63°; C8-C9-O10-C11 -178° | 0.36 |
| 4 | C1-S2-C3-C4 -72°; C5-C6-C7-C8 63°; C6-C7-C8-C9 -179°; C7-C8-C9-O10 178°; C8-C9-O10-C11 178° | 0.60 |
| 5 | C1-S2-C3-C4 -65°; C5-C6-C7-C8 175°; C6-C7-C8-C9 -173°; C7-C8-C9-O10 60°; C8-C9-O10-C11 -178° | 0.94 |